Computed isomers (gas phase, 298.15 K)

C10H8ClNO4 (±0.3 kcal/mol)

{"isomer": "O=C(/C=C(\\O)Cl)Cc1ccc([N+](=O)[O-])cc1", "delta_h_relative_to_the_lowest_isomer_listed_kcal_per_mol": 0.0}
{"isomer": "O=C(/C=C(/O)Cl)Cc1ccc([N+](=O)[O-])cc1", "delta_h_relative_to_the_lowest_isomer_listed_kcal_per_mol": 11.3}

C5H7FO (±0.3 kcal/mol)

{"isomer": "C=C(C)CC(=O)F", "delta_h_relative_to_the_lowest_isomer_listed_kcal_per_mol": 0.0}
{"isomer": "O=C1CC[C@@H]1CF", "delta_h_relative_to_the_lowest_isomer_listed_kcal_per_mol": 20.2}
{"isomer": "C=C[C@@H](F)CC=O", "delta_h_relative_to_the_lowest_isomer_listed_kcal_per_mol": 21.5}
{"isomer": "FC[C@@H]1C=COC1", "delta_h_relative_to_the_lowest_isomer_listed_kcal_per_mol": 23.1}
{"isomer": "C=CC[C@@H](F)C=O", "delta_h_relative_to_the_lowest_isomer_listed_kcal_per_mol": 23.5}
{"isomer": "CC#CC[C@@H](O)F", "delta_h_relative_to_the_lowest_isomer_listed_kcal_per_mol": 30.5}
{"isomer": "C#CC[C@@H](O)CF", "delta_h_relative_to_the_lowest_isomer_listed_kcal_per_mol": 42.7}
{"isomer": "C#CC[C@@H](F)CO", "delta_h_relative_to_the_lowest_isomer_listed_kcal_per_mol": 42.7}
{"isomer": "C#C[C@@H](CO)CF", "delta_h_relative_to_the_lowest_isomer_listed_kcal_per_mol": 45.4}
{"isomer": "CC#CCOCF", "delta_h_relative_to_the_lowest_isomer_listed_kcal_per_mol": 46.7}
{"isomer": "C#CCCOCF", "delta_h_relative_to_the_lowest_isomer_listed_kcal_per_mol": 48.4}
{"isomer": "C#C[C@@H](F)COC", "delta_h_relative_to_the_lowest_isomer_listed_kcal_per_mol": 58.5}

C14H27N3O (±0.8 kcal/mol)

{"isomer": "CC(=O)N[C@@H]1CCC[C@@]2(N(C)C)CCNC[C@@]12C", "delta_h_relative_to_the_lowest_isomer_listed_kcal_per_mol": 0.0}
{"isomer": "NNC1(C(=O)C[C@@H]2CCCCN2)CCCCCC1", "delta_h_relative_to_the_lowest_isomer_listed_kcal_per_mol": 23.6}

C9H7F3S (±0.2 kcal/mol)

{"isomer": "FC(F)(F)/C=C/c1cccc(S)c1", "delta_h_relative_to_the_lowest_isomer_listed_kcal_per_mol": 0.0}
{"isomer": "FC(F)(F)/C=C\\c1cccc(S)c1", "delta_h_relative_to_the_lowest_isomer_listed_kcal_per_mol": 3.9}

C13H11F2NO2 (±0.3 kcal/mol)

{"isomer": "O=[N+]([O-])c1ccc(/C=C/C=C/C=C/C(F)F)cc1", "delta_h_relative_to_the_lowest_isomer_listed_kcal_per_mol": 0.0}
{"isomer": "O=[N+]([O-])c1ccc(/C=C/C=C\\C=C\\C(F)F)cc1", "delta_h_relative_to_the_lowest_isomer_listed_kcal_per_mol": 1.7}
{"isomer": "O=[N+]([O-])c1ccc(/C=C/C=C/C=C\\C(F)F)cc1", "delta_h_relative_to_the_lowest_isomer_listed_kcal_per_mol": 2.0}
{"isomer": "O=[N+]([O-])c1ccc(/C=C/C=C\\C=C/C(F)F)cc1", "delta_h_relative_to_the_lowest_isomer_listed_kcal_per_mol": 3.9}

C10H18OS (±0.2 kcal/mol)

{"isomer": "CS[C@@H]1C[C@@H](C(C)C)CCC1=O", "delta_h_relative_to_the_lowest_isomer_listed_kcal_per_mol": 0.0}
{"isomer": "CS[C@@H]1C[C@H](C(C)C)CCC1=O", "delta_h_relative_to_the_lowest_isomer_listed_kcal_per_mol": 2.0}